Conformers of C[C@H]1CC[C@H]1[C@H](C)/C(=C\Br)c1cc2c([nH]1)C[C@H]2NN (calculated, isolated molecules, atoms numbered as in the SMILES, hydrogens last, machine-learned potential, ±0.4 kJ/mol):

conformer,shape,relative energy (kJ/mol)
1,C4-C5-C6-C7 -65°; C5-C6-C8-C9 -139°; C6-C8-C11-C12 -129°; C16-C17-N18-N19 59°; C17-N18-N19-H40 -163°,0.0
2,C4-C5-C6-C7 -67°; C5-C6-C8-C9 -132°; C6-C8-C11-C12 -58°; C16-C17-N18-N19 -67°; C17-N18-N19-H40 87°,1.2
3,C4-C5-C6-C7 -60°; C5-C6-C8-C9 66°; C6-C8-C11-C12 139°; C16-C17-N18-N19 67°; C17-N18-N19-H40 -90°,3.2
4,C4-C5-C6-C7 -65°; C5-C6-C8-C9 -140°; C6-C8-C11-C12 -132°; C16-C17-N18-N19 171°; C17-N18-N19-H40 33°,3.3
5,C4-C5-C6-C7 -69°; C5-C6-C8-C9 -142°; C6-C8-C11-C12 40°; C16-C17-N18-N19 171°; C17-N18-N19-H40 -83°,3.3